**Conformers, computed (gas phase, atoms numbered as in the SMILES, hydrogens last, ±0.1 kcal/mol)**

CS(=O)(=O)[C@@]1(S)CC[C@](S)(CO)C1:

conformer,shape,energy above the lowest (kcal/mol)
1,C1-S2-C5-S6 60°; S2-C5-S6-H17 59°; C8-C9-S10-H22 -63°; C8-C9-C11-O12 -178°; C9-C11-O12-H25 -53°,0.00
2,C1-S2-C5-S6 -55°; S2-C5-S6-H17 -56°; C8-C9-S10-H22 176°; C8-C9-C11-O12 59°; C9-C11-O12-H25 54°,0.48
3,C1-S2-C5-S6 57°; S2-C5-S6-H17 56°; C8-C9-S10-H22 83°; C8-C9-C11-O12 -55°; C9-C11-O12-H25 180°,1.08
4,C1-S2-C5-S6 -61°; S2-C5-S6-H17 -63°; C8-C9-S10-H22 87°; C8-C9-C11-O12 -57°; C9-C11-O12-H25 80°,1.43
5,C1-S2-C5-S6 61°; S2-C5-S6-H17 56°; C8-C9-S10-H22 -67°; C8-C9-C11-O12 -68°; C9-C11-O12-H25 64°,1.65

C#C[C@@H]1CCCCO[C@@](C=C)([C@@H](COC)[C@H]2C[C@@H](OCC)N2)[C@H]1O:

conformer,shape,energy above the lowest (kcal/mol)
1,O8-C9-C10-C11 -129°; O8-C9-C12-C13 179°; C9-C12-C13-O14 -84°; C12-C13-O14-C15 -175°; C9-C12-C16-C17 163°; hydrogen bond O24-H···O14 1.80 Å,0.00
2,O8-C9-C10-C11 8°; O8-C9-C12-C13 170°; C9-C12-C13-O14 -153°; C12-C13-O14-C15 -170°; C9-C12-C16-C17 167°,3.27
3,O8-C9-C10-C11 26°; O8-C9-C12-C13 -146°; C9-C12-C13-O14 -155°; C12-C13-O14-C15 85°; C9-C12-C16-C17 -169°,4.00
4,O8-C9-C10-C11 18°; O8-C9-C12-C13 169°; C9-C12-C13-O14 45°; C12-C13-O14-C15 80°; C9-C12-C16-C17 78°; hydrogen bond O24-H···O14 1.85 Å,4.39
5,O8-C9-C10-C11 -128°; O8-C9-C12-C13 61°; C9-C12-C13-O14 -137°; C12-C13-O14-C15 84°; C9-C12-C16-C17 180°; hydrogen bond O24-H···N22 1.88 Å,7.26

C#C[C@@H]1CCCCO[C@](C=C)([C@@H](COC)[C@@H]2C[C@@H](OCC)N2)[C@@H]1O:

conformer,shape,energy above the lowest (kcal/mol)
1,O8-C9-C10-C11 160°; O8-C9-C12-C13 53°; C9-C12-C13-O14 -179°; C12-C13-O14-C15 69°; C9-C12-C16-C17 -105°,0.00
2,O8-C9-C10-C11 142°; O8-C9-C12-C13 173°; C9-C12-C13-O14 70°; C12-C13-O14-C15 -176°; C9-C12-C16-C17 37°; hydrogen bond O24-H···N22 1.76 Å,2.98
3,O8-C9-C10-C11 145°; O8-C9-C12-C13 69°; C9-C12-C13-O14 -159°; C12-C13-O14-C15 -176°; C9-C12-C16-C17 87°; hydrogen bond O24-H···O8 2.23 Å,4.31
4,O8-C9-C10-C11 -9°; O8-C9-C12-C13 -169°; C9-C12-C13-O14 80°; C12-C13-O14-C15 -178°; C9-C12-C16-C17 -171°; hydrogen bond O24-H···O14 1.90 Å,4.96
5,O8-C9-C10-C11 -25°; O8-C9-C12-C13 67°; C9-C12-C13-O14 -161°; C12-C13-O14-C15 83°; C9-C12-C16-C17 80°; hydrogen bond O24-H···O8 2.06 Å,5.89

C#C[C@@H]1CCCCO[C@](C=C)([C@@H](COC)[C@@H]2C[C@@H](OCC)N2)[C@H]1O:

conformer,shape,energy above the lowest (kcal/mol)
1,O8-C9-C10-C11 0°; O8-C9-C12-C13 63°; C9-C12-C13-O14 -147°; C12-C13-O14-C15 -179°; C9-C12-C16-C17 179°; hydrogen bond N22-H···O24 2.27 Å,0.00
2,O8-C9-C10-C11 0°; O8-C9-C12-C13 63°; C9-C12-C13-O14 -148°; C12-C13-O14-C15 -179°; C9-C12-C16-C17 -180°; hydrogen bond N22-H···O24 2.27 Å,1.33
3,O8-C9-C10-C11 -5°; O8-C9-C12-C13 62°; C9-C12-C13-O14 -149°; C12-C13-O14-C15 -179°; C9-C12-C16-C17 -176°; hydrogen bond O24-H···N22 1.83 Å,2.73
4,O8-C9-C10-C11 -7°; O8-C9-C12-C13 58°; C9-C12-C13-O14 -145°; C12-C13-O14-C15 180°; C9-C12-C16-C17 -77°; hydrogen bond N22-H···O14 2.25 Å,3.51
5,O8-C9-C10-C11 -5°; O8-C9-C12-C13 58°; C9-C12-C13-O14 -141°; C12-C13-O14-C15 -178°; C9-C12-C16-C17 -173°; hydrogen bond O24-H···N22 1.90 Å,4.26

C(=C/C1CCC1)/C1CCC1:

conformer,shape,energy above the lowest (kcal/mol)
1,C1-C2-C3-C4 128°; C2-C1-C7-C8 -129°,0.00
2,C1-C2-C3-C4 -179°; C2-C1-C7-C8 -136°,0.97
3,C1-C2-C3-C4 -135°; C2-C1-C7-C8 130°,1.15
4,C1-C2-C3-C4 59°; C2-C1-C7-C8 114°,2.64

N#Cc1ccc([C@@H](N)C(=O)NCCC(=O)O)cc1:

conformer,shape,energy above the lowest (kcal/mol)
1,C5-C6-C7-N8 -23°; C6-C7-N8-H22 -170°; C6-C7-C9-O10 80°; C7-C9-N11-C12 180°; C9-N11-C12-C13 80°,0.00
2,C5-C6-C7-N8 -79°; C6-C7-N8-H22 -72°; C6-C7-C9-O10 42°; C7-C9-N11-C12 -174°; C9-N11-C12-C13 82°,1.52